Effects of one substituent, computed (gas phase, 298.15 K, ±0.6 kcal/mol)

Bond dissociation enthalpy:

substituent,molecule,product,bond dissociation enthalpy (kcal/mol)
methoxymethyl,COCCC(CC(=O)O)(OC)OC,COCCC([O])(CC(=O)O)OC + [CH3],82.5
fluoro,COC(CF)(CC(=O)O)OC,[CH3] + COC([O])(CF)CC(=O)O,82.9
carboxymethyl,COC(CCC(=O)O)(CC(=O)O)OC,[CH3] + COC([O])(CCC(=O)O)CC(=O)O,83.0
4-pyridyl,COC(CC(=O)O)(Cc1ccncc1)OC,[CH3] + COC([O])(CC(=O)O)Cc1ccncc1,83.0
methyl,CCC(CC(=O)O)(OC)OC,CCC([O])(CC(=O)O)OC + [CH3],84.0
H,COC(C)(CC(=O)O)OC,[CH3] + COC(C)([O])CC(=O)O,84.1

Deprotonation enthalpy:

substituent,molecule,product,deprotonation enthalpy (kcal/mol)
carbamoyl,CS(=O)(=O)CNC(=O)NCC(N)=O,CS(=O)(=O)[CH-]NC(=O)NCC(N)=O,347.1
nitro,CS(=O)(=O)CNC(=O)NC[N+](=O)[O-],CS(=O)(=O)[CH-]NC(=O)NC[N+](=O)[O-],347.3
chloro,CS(=O)(=O)CNC(=O)NCCl,CS(=O)(=O)[CH-]NC(=O)NCCl,348.7
acetoxy,CC(=O)OCNC(=O)NCS(C)(=O)=O,CC(=O)OCNC(=O)N[CH-]S(C)(=O)=O,353.0
methoxy,COCNC(=O)NCS(C)(=O)=O,COCNC(=O)N[CH-]S(C)(=O)=O,353.3
H,CNC(=O)NCS(C)(=O)=O,CNC(=O)N[CH-]S(C)(=O)=O,355.2
aminomethyl,CS(=O)(=O)CNC(=O)NCCN,CS(=O)(=O)[CH-]NC(=O)NCCN,357.3
phenyl,CS(=O)(=O)CNC(=O)NCc1ccccc1,CS(=O)(=O)[CH-]NC(=O)NCc1ccccc1,363.1

Hydrolysis of the C(=O)-O bond with O:

substituent,molecule,product,reaction enthalpy (kcal/mol)
cyclobutyl,CCOC(=O)CC1CCC1,CCO + O=C(O)CC1CCC1,4.6
isopropyl,CCOC(=O)CC(C)C,CC(C)CC(=O)O + CCO,4.6
formyl,CCOC(=O)CC=O,CCO + O=CCC(=O)O,5.1
hydroxy,CCOC(=O)CO,CCO + O=C(O)CO,5.1
phenyl,CCOC(=O)Cc1ccccc1,CCO + O=C(O)Cc1ccccc1,5.2
carbamoyl,CCOC(=O)CC(N)=O,CCO + NC(=O)CC(=O)O,5.3
carboxy,CCOC(=O)CC(=O)O,CCO + O=C(O)CC(=O)O,5.5
methylsulfonyl,CCOC(=O)CS(C)(=O)=O,CCO + CS(=O)(=O)CC(=O)O,6.1